# Bonds broken and formed (computed, gas phase, 298.15 K, bond dissociation enthalpies in kJ/mol, machine-learned potential, ±2 kJ/mol)

CN(C=O)C[SiH3] + chlorine, ClCl → CN(C=O)C([SiH3])Cl + hydrogen chloride, Cl: ΔH -130.7 kJ/mol
  broken: C-H in CN(C=O)C[SiH3] 365.8, Cl-Cl in chlorine, ClCl 242.0
  formed: C-Cl in CN(C=O)C([SiH3])Cl 307.4, H-Cl in hydrogen chloride, Cl 431.1

CN(C=O)Cc1ccc(N)cc1 + chloromethane, CCl → CCN(C)C=O + Nc1ccc(Cl)cc1: ΔH 1.9 kJ/mol
  broken: C-C in CN(C=O)Cc1ccc(N)cc1 407.2, C-Cl in chloromethane, CCl 349.7
  formed: C-C in CCN(C)C=O 346.5, C-Cl in Nc1ccc(Cl)cc1 408.5

CN(C=O)Cc1ccc([N+](=O)[O-])cc1 + hydrogen bromide, Br → O=[N+]([O-])c1ccc(Br)cc1 + N,N-dimethylformamide, CN(C)C=O: ΔH 36.7 kJ/mol
  broken: C-C in CN(C=O)Cc1ccc([N+](=O)[O-])cc1 404.9, Br-H in hydrogen bromide, Br 364.7
  formed: C-Br in O=[N+]([O-])c1ccc(Br)cc1 342.1, C-H in N,N-dimethylformamide, CN(C)C=O 390.8

CN(C=O)Cc1ccncc1 + hydrogen, [H][H] → formaldehyde, C=O + CNCc1ccncc1: ΔH 64.9 kJ/mol
  broken: C-N in CN(C=O)Cc1ccncc1 393.5, H-H in hydrogen, [H][H] 435.4
  formed: C-H in formaldehyde, C=O 368.5, N-H in CNCc1ccncc1 395.5